Acidities (calculated, isolated molecules, 298.15 K, from a machine-learned potential, ±0.02 eV):

**NC1CC1C=CBr**

ion formed: atom; deprotonation enthalpy (eV)
[NH-]C1CC1C=CBr: N; 16.651

**COC(=O)C1CCCC(OC(C)=O)C1**

COC(=O)[C-]1CCCC(OC(C)=O)C1: C; 15.869
[CH2-]C(=O)OC1CCCC(C(=O)OC)C1: C; 15.956